## Vibrations (calculated, gas phase, harmonic)

### C=CCSCC=C, C6H10S

Vibrational wavenumbers, cm⁻¹: 47, 93, 126, 149, 224, 281, 314, 408, 524, 555, 608, 729, 768, 852, 918, 934, 938, 949, 967, 1018, 1020, 1071, 1103, 1212, 1247, 1261, 1309, 1322, 1325, 1440, 1446, 1454, 1477, 1686, 1691, 3040, 3059, 3083, 3116, 3138, 3140, 3153, 3165, 3236, 3244
Zero-point energy: 89.8 kcal/mol
Entropy at 298.15 K (vibrations below 60 cm^-1 counted as 60): 382.5 J/(mol K)
Rotational constants (GHz): 2.906, 1.543, 1.269

### C=CCSCC=O, C5H8OS

Vibrational wavenumbers, cm⁻¹: 67, 92, 111, 150, 250, 305, 317, 413, 491, 603, 705, 763, 851, 896, 953, 953, 996, 1018, 1053, 1108, 1197, 1230, 1248, 1269, 1326, 1415, 1448, 1452, 1476, 1685, 1764, 2953, 3061, 3070, 3118, 3143, 3144, 3167, 3241
Zero-point energy: 75.1 kcal/mol
Entropy at 298.15 K (vibrations below 60 cm^-1 counted as 60): 378.2 J/(mol K)
Rotational constants (GHz): 2.572, 1.906, 1.293

### C=CCSCCO, C5H10OS

Vibrational wavenumbers, cm⁻¹: 30, 79, 100, 169, 200, 273, 323, 406, 411, 484, 609, 690, 767, 856, 885, 939, 955, 961, 1016, 1045, 1096, 1108, 1204, 1211, 1242, 1258, 1312, 1322, 1385, 1434, 1447, 1472, 1477, 1520, 1687, 3008, 3051, 3054, 3100, 3109, 3114, 3143, 3167, 3240, 3783
Zero-point energy: 90.3 kcal/mol
Entropy at 298.15 K (vibrations below 60 cm^-1 counted as 60): 389.0 J/(mol K)
Rotational constants (GHz): 3.115, 1.315, 1.092

### C=CCSCCc1ccccc1, C11H14S

Vibrational wavenumbers, cm⁻¹: 42, 57, 66, 90, 110, 165, 221, 255, 316, 360, 379, 410, 412, 499, 561, 604, 628, 682, 711, 757, 761, 772, 860, 865, 902, 936, 940, 951, 967, 987, 1004, 1018, 1020, 1024, 1050, 1095, 1105, 1163, 1175, 1199, 1219, 1236, 1245, 1260, 1310, 1322, 1337, 1361, 1373, 1446, 1464, 1476, 1486, 1490, 1533, 1631, 1653, 1685, 3032, 3048, 3057, 3089, 3107, 3119, 3140, 3162, 3164, 3178, 3186, 3195, 3207, 3236
Zero-point energy: 138.1 kcal/mol
Entropy at 298.15 K (vibrations below 60 cm^-1 counted as 60): 458.4 J/(mol K)
Rotational constants (GHz): 1.118, 0.645, 0.543

### C=CCSCS, C4H8S2

Vibrational wavenumbers, cm⁻¹: 53, 98, 148, 213, 230, 301, 344, 411, 606, 656, 743, 765, 782, 883, 943, 952, 978, 1018, 1100, 1189, 1244, 1250, 1267, 1322, 1442, 1444, 1476, 1684, 2703, 3060, 3070, 3118, 3138, 3143, 3168, 3239
Zero-point energy: 68.9 kcal/mol
Entropy at 298.15 K (vibrations below 60 cm^-1 counted as 60): 372.9 J/(mol K)
Rotational constants (GHz): 2.851, 1.687, 1.219

### C=CCSC[S@](C)=O, C5H10OS2

Vibrational wavenumbers, cm⁻¹: 37, 68, 110, 156, 194, 213, 230, 296, 324, 342, 414, 452, 602, 627, 698, 747, 776, 800, 899, 954, 956, 961, 972, 1021, 1095, 1111, 1160, 1232, 1248, 1269, 1325, 1329, 1412, 1445, 1456, 1471, 1484, 1683, 3042, 3053, 3070, 3121, 3140, 3148, 3148, 3162, 3166, 3238
Zero-point energy: 89.9 kcal/mol
Entropy at 298.15 K (vibrations below 60 cm^-1 counted as 60): 416.9 J/(mol K)
Rotational constants (GHz): 2.233, 1.026, 0.829